# Isomers, computed (isolated molecules, 298.15 K)

## C7H11N3O2 (±0.02 eV)

| isomer | relative enthalpy (eV) |
| --- | --- |
| CC[C@]1([N+](=O)[O-])CC[C@H](C#N)N1 | 3.087 |
| CNc1[nH]cc(C(C)=O)c1NO | 2.316 |
| OCC[C@H](O)Cc1nccnn1 | 1.769 |
| CC(=O)Oc1nc[nH]c1N(C)C | 0.782 |
| CC(=O)NC[C@](N)(C#N)C(C)=O | 0.195 |
| CC(=O)C[C@](N)(C#N)CC(N)=O | 0.000 |

## C8H13F3O2Si (±0.01 eV)

| isomer | relative enthalpy (eV) |
| --- | --- |
| C[Si](C)(C)/C(O)=C\C(=O)CC(F)(F)F | 0.322 |
| C[Si](C)(C)/C(O)=C/C(=O)CC(F)(F)F | 0.000 |

## C6H13P (±0.007 eV)

| isomer | relative enthalpy (eV) |
| --- | --- |
| CC(C)(C)/C=C\P | 0.156 |
| CC(C)(C)/C=C/P | 0.000 |

## C13H18N4O3 (±0.04 eV)

| isomer | relative enthalpy (eV) |
| --- | --- |
| C[C@H](C#COc1nnon1)C[C@H]1CCCC[C@H]1/C=N/O | 7.560 |
| CO[C@H]1C[C@H]2CC[C@H](NC(=O)c3conn3)[C@@]23N[C@H]3C1 | 3.539 |
| O=C(Cc1nccnn1)[C@]12CNCO[C@H]1CCCCO2 | 2.990 |
| C=C[C@H]1[C@H](CNC(=O)c2cnon2)CCCN1C(C)=O | 2.911 |
| O=C(c1cnccn1)N(/C=N/O)[C@H]1CCC[C@H](O)CC1 | 2.810 |
| O=C(Nc1ncon1)[C@H]1CCC[C@H]2CC[C@@H](/C=N/O)[C@@H]21 | 2.810 |
| CCO[C@H](O)Cc1cnc([C@H](O)c2cn[nH]c2C)cn1 | 1.649 |
| O=Cc1nc(NC(=O)[C@H]2COC[C@H]3CCCC[C@@H]32)n[nH]1 | 0.848 |
| NC(=O)[C@H]1CCCC[C@@H]1NC(=O)c1nc2c([nH]1)CCO2 | 0.000 |

## C15H22N4O2S (±0.014 eV)

| isomer | relative enthalpy (eV) |
| --- | --- |
| C=C[C@H]1SC[C@@H](C(C)=O)CC[C@H]1Oc1cc(N(C)C)nnn1 | 0.031 |
| C=C[C@H]1SC[C@H](C(C)=O)CC[C@@H]1Oc1cc(N(C)C)nnn1 | 0.014 |
| C=C[C@H]1SC[C@@H](C(C)=O)CC[C@@H]1Oc1cc(N(C)C)nnn1 | 0.007 |
| C=C[C@H]1SC[C@H](C(C)=O)CC[C@H]1Oc1cc(N(C)C)nnn1 | 0.000 |

## C6H14N2Si (±0.008 eV)

| isomer | relative enthalpy (eV) |
| --- | --- |
| C[Si](C)(C)/N=C\C=C/N | 0.409 |
| C[Si](C)(C)/N=C\C=C\N | 0.325 |
| C[Si](C)(C)/N=C/C=C\N | 0.000 |

## C6H13PS (±0.008 eV)

| isomer | relative enthalpy (eV) |
| --- | --- |
| CSC/C=C\P(C)C | 0.016 |
| CSC/C=C/P(C)C | 0.000 |

## C4H2N4O2 (±0.02 eV)

| isomer | relative enthalpy (eV) |
| --- | --- |
| N#Cc1cc([N+](=O)[O-])n[nH]1 | 0.560 |
| N#Cc1cc([N+](=O)[O-])[nH]n1 | 0.521 |
| N#Cc1c[nH]c([N+](=O)[O-])n1 | 0.000 |